**Calculated bond lengths and angles (isolated molecules, atoms numbered as in the SMILES, hydrogens last)**

**FC(F)(F)[C@]12CCCC[C@H]1C[C@H](O[C@H]1CCc3cc[nH]c3C1)CC2**

bond,length (Å)
F1-C2,1.343
C2-F3,1.343
C2-F4,1.340
C2-C5,1.530
C5-C6,1.547
C6-C7,1.522
C7-C8,1.520
C8-C9,1.520
C9-C10,1.534
C10-C11,1.535
C11-C12,1.526
C12-O13,1.420
O13-C14,1.419
C14-C15,1.526
C15-C16,1.531
C16-C17,1.497
C17:C18,1.426
C18:C19,1.372
C19:N20,1.372
N20:C21,1.370
C21-C22,1.490
C12-C23,1.516
C23-C24,1.528
C10-C5,1.551
C22-C14,1.522
C24-C5,1.539
C21:C17,1.373

angle,value (degrees)
F1-C2-F3,106.6
F1-C2-F4,106.0
F1-C2-C5,111.9
F3-C2-F4,106.1
F3-C2-C5,111.3
F4-C2-C5,114.5
C2-C5-C6,104.9
C2-C5-C10,110.1
C2-C5-C24,109.8
C6-C5-C10,111.3
C6-C5-C24,109.9
C10-C5-C24,110.8
C5-C6-C7,114.3
C6-C7-C8,110.4

**FC(F)(F)[C@]12CCCC[C@H]1C[C@@H](O[C@H]1CCc3cc[nH]c3C1)CC2**

bond,length (Å)
F1-C2,1.343
C2-F3,1.343
C2-F4,1.340
C2-C5,1.530
C5-C6,1.540
C6-C7,1.529
C7-C8,1.524
C8-C9,1.526
C9-C10,1.535
C10-C11,1.532
C11-C12,1.512
C12-O13,1.419
O13-C14,1.420
C14-C15,1.526
C15-C16,1.531
C16-C17,1.497
C17:C18,1.426
C18:C19,1.372
C19:N20,1.373
N20:C21,1.370
C21-C22,1.490
C12-C23,1.517
C23-C24,1.523
C10-C5,1.551
C22-C14,1.522
C24-C5,1.546
C21:C17,1.372

angle,value (degrees)
F1-C2-F3,106.5
F1-C2-F4,106.0
F1-C2-C5,111.4
F3-C2-F4,106.1
F3-C2-C5,111.9
F4-C2-C5,114.4
C2-C5-C6,109.8
C2-C5-C10,110.0
C2-C5-C24,104.9
C6-C5-C10,111.2
C6-C5-C24,109.8
C10-C5-C24,110.9
C5-C6-C7,115.3
C6-C7-C8,111.6

**FC(F)(F)[C@]12CCCC[C@H]1C[C@@H](O[C@@H]1CCc3cc[nH]c3C1)CC2**

bond,length (Å)
F1-C2,1.343
C2-F3,1.340
C2-F4,1.342
C2-C5,1.530
C5-C6,1.539
C6-C7,1.529
C7-C8,1.525
C8-C9,1.527
C9-C10,1.536
C10-C11,1.534
C11-C12,1.519
C12-O13,1.422
O13-C14,1.422
C14-C15,1.526
C15-C16,1.530
C16-C17,1.497
C17:C18,1.425
C18:C19,1.372
C19:N20,1.373
N20:C21,1.371
C21-C22,1.490
C12-C23,1.519
C23-C24,1.523
C10-C5,1.550
C22-C14,1.525
C24-C5,1.545
C21:C17,1.373

angle,value (degrees)
F1-C2-F3,106.0
F1-C2-F4,106.6
F1-C2-C5,111.3
F3-C2-F4,106.0
F3-C2-C5,114.5
F4-C2-C5,111.9
C2-C5-C6,109.8
C2-C5-C10,110.2
C2-C5-C24,104.8
C6-C5-C10,110.9
C6-C5-C24,110.1
C10-C5-C24,110.8
C5-C6-C7,115.2
C6-C7-C8,111.6

**C=CO[C@H](/C=C/CCO)S(C)(=O)=O**

bond,length (Å)
C1=C2,1.327
C2-O3,1.378
O3-C4,1.405
C4-C5,1.489
C5=C6,1.334
C6-C7,1.489
C7-C8,1.534
C8-O9,1.409
C4-S10,1.827
S10-C11,1.763
S10=O12,1.439
S10=O13,1.435

angle,value (degrees)
C1-C2-O3,120.0
C2-O3-C4,117.8
O3-C4-C5,118.6
O3-C4-S10,110.5
C5-C4-S10,106.2
C4-C5-C6,120.4
C5-C6-C7,124.2
C6-C7-C8,108.9
C7-C8-O9,112.5
C4-S10-C11,103.3
C4-S10-O12,106.7
C4-S10-O13,108.6
C11-S10-O12,108.8
C11-S10-O13,108.5